## Bonds broken and formed (computed, isolated molecules, 298.15 K, bond dissociation enthalpies in kJ/mol, machine-learned potential, ±2 kJ/mol)

O=C(O)C(CF)N[N+](=O)[O-] + ClCl (chlorine) -> FCCl + O=C(O)C(Cl)N[N+](=O)[O-]
Broken: C-C in O=C(O)C(CF)N[N+](=O)[O-] 322.5, Cl-Cl in ClCl (chlorine) 242.0
Formed: C-Cl in FCCl 355.1, C-Cl in O=C(O)C(Cl)N[N+](=O)[O-] 276.5
ΔH = 564.5 - 631.6 = -67.1 kJ/mol